Deprotonation enthalpies (computed, gas phase, 298.15 K, machine-learned potential, ±0.6 kcal/mol)

N#Cc1ncoc1C(=O)Cc1cnsn1:

ion formed: atom, deprotonation enthalpy (kcal/mol)
N#Cc1ncoc1C(=O)[CH-]c1cnsn1: C, 322.6

C=C(C)C1C(=O)NC(=O)C1P(C)C:

C=C(C)C1C(=O)[N-]C(=O)C1P(C)C: N, 337.2
C=C(C)[C-]1C(=O)NC(=O)C1P(C)C: C, 342.2
C=C(C)C1C(=O)NC(=O)[C-]1P(C)C: C, 345.8

C#CCCc1cccc(C2CC2)c1:

[C-]#CCCc1cccc(C2CC2)c1: C, 374.6